Reaction energies (calculated, isolated molecules, 298.15 K, ±4 kJ/mol):

reaction	type	heat of reaction (kJ/mol)	ΔG (kJ/mol)	log10 K
CC(C)c1ccc2cccc([N+](=O)[O-])c2c1 + ClCl = CC(CCl)c1ccc2cccc([N+](=O)[O-])c2c1 + Cl	chlorination of a saturated carbon	-118.0	-115.2	20.2
CC(C)c1cccc2ccc(Br)cc12 + O[N+](=O)[O-] = CC(C)c1cccc2cc([N+](=O)[O-])c(Br)cc12 + O	nitration of the aromatic ring with nitric acid	-98.5	-92.0	16.1
CC(C)c1cccc2ccc(C#N)cc12 + ClCl = CC(C)c1cccc2c(Cl)cc(C#N)cc12 + Cl	chlorination of the aromatic ring	-117.6	-114.8	20.1